## Computed enthalpies of isomers (isolated molecules, 298.15 K)

### C7H11NO4 (±0.02 eV)

| isomer | enthalpy above the lowest of these (eV) |
| --- | --- |
| COC(=O)CC(=O)NCC(C)=O | 0.000 |
| COC(=O)CNC(=O)CC(C)=O | 0.024 |

### C10H16NO2P (±0.01 eV)

| isomer | enthalpy above the lowest of these (eV) |
| --- | --- |
| CP(C)[C@@H](O)[C@H](O)Cc1ccncc1 | 0.000 |
| CP(C)[C@@H](O)[C@@H](O)Cc1ccncc1 | 0.038 |